**Computed bonds broken and formed (isolated molecules, 298.15 K, bond dissociation enthalpies in kcal/mol, from a machine-learned potential, ±0.5 kcal/mol)**

(4-nitrophenyl)acetylene (C#Cc1ccc([N+](=O)[O-])cc1) + hydrogen chloride (Cl) → C#Cc1ccc([N+](=O)[O-])c(Cl)c1 + hydrogen ([H][H]): ΔH 22.4 kcal/mol
  broken: C-H in (4-nitrophenyl)acetylene (C#Cc1ccc([N+](=O)[O-])cc1) 115.8, Cl-H in hydrogen chloride (Cl) 103.0
  formed: C-Cl in C#Cc1ccc([N+](=O)[O-])c(Cl)c1 92.3, H-H in hydrogen ([H][H]) 104.1